Calculated bonds broken and formed (isolated molecules, 298.15 K, bond dissociation enthalpies in kcal/mol, machine-learned potential, ±0.6 kcal/mol)

CC(=O)CC=Cc1cccc(C(C)C)c1 + Br (hydrogen bromide) → CC(=O)CC=Cc1cccc(Br)c1 + CCC (propane); broken C-C in CC(=O)CC=Cc1cccc(C(C)C)c1 100.7, Br-H in Br (hydrogen bromide) 87.2; formed C-Br in CC(=O)CC=Cc1cccc(Br)c1 82.2, C-H in CCC (propane) 98.4; ΔH 187.9 - 180.6 = 7.3 kcal/mol

CC(=O)CC=Cc1cccc(C(F)(F)F)c1 + N (ammonia) → CN (methylamine) + O=CCC=Cc1cccc(C(F)(F)F)c1; broken C-C in CC(=O)CC=Cc1cccc(C(F)(F)F)c1 84.7, N-H in N (ammonia) 107.2; formed C-N in CN (methylamine) 84.2, C-H in O=CCC=Cc1cccc(C(F)(F)F)c1 89.2; ΔH 191.9 - 173.4 = 18.5 kcal/mol

CC(=O)CC=Cc1cccc(N(C)C)c1 + [H][H] (hydrogen) → C (methane) + CN(C)c1cccc(C=CCC=O)c1; broken C-C in CC(=O)CC=Cc1cccc(N(C)C)c1 84.2, H-H in [H][H] (hydrogen) 104.1; formed C-H in C (methane) 104.7, C-H in CN(C)c1cccc(C=CCC=O)c1 88.8; ΔH 188.3 - 193.5 = -5.2 kcal/mol